# Computed deprotonation enthalpies (isolated molecules, 298.15 K, ±2 kJ/mol)

## N#Cc1c[nH]c2cc(Cc3ccccc3)ccc12

ion formed: atom, deprotonation enthalpy (kJ/mol)
N#Cc1c[n-]c2cc(Cc3ccccc3)ccc12: N, 1384.5

## N#Cc1c[nH]c2cc(Cl)ccc12

N#Cc1c[n-]c2cc(Cl)ccc12: N, 1367.0

## N#Cc1c[nH]c2cc(N)ccc12

N#Cc1c[n-]c2cc(N)ccc12: N, 1399.9
N#Cc1c[nH]c2cc([NH-])ccc12: N, 1499.3